A distorted molecule, computed positions (Å) and forces (meV/Å, ±9). Atoms in the order of the SMILES, hydrogens last

CC(=O)/C=C\OC(F)(F)F:

Energy above the relaxed shape: 8834 meV

C1: at (0.722, 1.359, 1.252); force (-2649, 2785, 3564)
C2: at (-0.463, 1.875, 0.483); force (4935, -12296, -3252)
O3: at (-0.611, 2.956, 0.382); force (-3511, 13559, -386)
C4: at (-1.040, 0.964, -0.693); force (16241, -14527, 11037)
C5: at (-0.565, -0.464, -0.846); force (2124, 15900, 9319)
O6: at (0.469, -0.811, -0.152); force (-758, -6702, 382)
C7: at (0.320, -2.263, -0.449); force (10213, 1423, -3386)
F8: at (1.494, -2.819, 0.082); force (-2906, 514, 426)
F9: at (0.703, -2.300, -1.839); force (-1251, 8, 1678)
F10: at (-0.684, -2.970, -0.360); force (-2519, -581, 1668)
H11: at (1.057, 2.149, 1.960); force (-418, -94, -583)
H12: at (1.573, 1.030, 0.833); force (2211, -1672, -2077)
H13: at (0.183, 0.712, 1.866); force (229, -2214, 1417)
H14: at (-1.631, 1.466, -0.988); force (-14350, 10205, -8461)
H15: at (-1.115, -0.627, -1.497); force (-7592, -6311, -11347)